# Bonds broken and formed, calculated (gas phase, 298.15 K, bond dissociation enthalpies in kcal/mol, ±0.5 kcal/mol)

C#Cc1nnn[nH]1 + hydrogen bromide, Br → bromoacetylene, C#CBr + c1nnn[nH]1: ΔH 16.0 kcal/mol
  broken: C-C in C#Cc1nnn[nH]1 145.3, Br-H in hydrogen bromide, Br 87.2
  formed: C-Br in bromoacetylene, C#CBr 95.3, C-H in c1nnn[nH]1 121.2

C#CCC[N+](=O)[O-] + hydrogen sulfide, S → O=[N+]([O-])CCS + acetylene, C#C: ΔH 6.9 kcal/mol
  broken: C-C in C#CCC[N+](=O)[O-] 124.7, S-H in hydrogen sulfide, S 90.9
  formed: C-S in O=[N+]([O-])CCS 75.5, C-H in acetylene, C#C 133.2

C#Cc1ccc2cc([N+](=O)[O-])oc2c1 + hydrogen peroxide, OO → hydroxyacetylene, C#CO + O=[N+]([O-])c1cc2ccc(O)cc2o1: ΔH -44.3 kcal/mol
  broken: C-C in C#Cc1ccc2cc([N+](=O)[O-])oc2c1 139.8, O-O in hydrogen peroxide, OO 50.1
  formed: C-O in hydroxyacetylene, C#CO 122.4, C-O in O=[N+]([O-])c1cc2ccc(O)cc2o1 111.8